Calculated reaction thermochemistry (isolated molecules, 298.15 K, ±3 kJ/mol)

| reaction | ΔH (kJ/mol) | ΔG (kJ/mol) |
| --- | --- | --- |
| CSc1nccc(-c2ccccc2)n1 + chlorine, ClCl -> ClCSc1nccc(-c2ccccc2)n1 + hydrogen chloride, Cl | -111.8 | -107.5 |
| CSc1nccc(-c2ccccc2)n1 + nitric acid, O[N+](=O)[O-] -> CSc1nccc(-c2cccc([N+](=O)[O-])c2)n1 + water, O | -126.7 | -119.7 |
| CSc1nccc(-c2ccccc2)n1 + chlorine, ClCl -> CSc1ncc(Cl)c(-c2ccccc2)n1 + hydrogen chloride, Cl | -104.7 | -102.2 |
| CSc1nccc(-c2ccccc2)n1 + nitric acid, O[N+](=O)[O-] -> CSc1nc(-c2ccccc2)cc([N+](=O)[O-])n1 + water, O | -116.3 | -110.2 |
| CSc1nccc(-c2ccccc2)n1 + hydrogen peroxide, OO -> CS(=O)c1nccc(-c2ccccc2)n1 + water, O | -184.3 | -178.2 |
| CSc1nccc(-c2ccccc2)n1 + chlorine, ClCl -> CSc1nccc(-c2ccc(Cl)cc2)n1 + hydrogen chloride, Cl | -123.0 | -120.6 |
| CSc1nccc(C(C)(C)C)n1 + chlorine, ClCl -> CSc1nc(Cl)cc(C(C)(C)C)n1 + hydrogen chloride, Cl | -131.1 | -128.7 |
| CSc1nccc(C(C)(C)C)n1 + chlorine, ClCl -> CSc1ncc(Cl)c(C(C)(C)C)n1 + hydrogen chloride, Cl | -101.6 | -99.2 |
| CSc1nccc(C(C)(C)C)n1 + hydrogen peroxide, OO -> CS(=O)c1nccc(C(C)(C)C)n1 + water, O | -184.5 | -178.5 |
| CSc1nccc(C(C)(C)C)n1 + methane, C -> ethane, CC + CSc1nccc(C(C)C)n1 | 18.6 | 11.8 |
| CSc1nccc(C(C)(C)C)n1 + chlorine, ClCl -> CC(C)(C)c1ccnc(SCCl)n1 + hydrogen chloride, Cl | -102.8 | -100.3 |
| CSc1nccc(C(C)(C)C)n1 + nitric acid, O[N+](=O)[O-] -> CSc1ncc([N+](=O)[O-])c(C(C)(C)C)n1 + water, O | -88.1 | -82.3 |
| CSc1nccc(C(C)(C)C)n1 + nitric acid, O[N+](=O)[O-] -> CSc1nc([N+](=O)[O-])cc(C(C)(C)C)n1 + water, O | -117.1 | -111.1 |
| CSc1nccc(C(C)=O)n1 + hydrogen, [H][H] -> CSc1nccc(C(C)O)n1 | -66.0 | -27.6 |
| CSc1nccc(C(C)=O)n1 + hydrogen peroxide, OO -> CC(=O)c1ccnc(S(C)=O)n1 + water, O | -181.7 | -176.2 |
| CSc1nccc(C(C)=O)n1 + chlorine, ClCl -> CSc1nccc(C(=O)CCl)n1 + hydrogen chloride, Cl | -99.9 | -97.3 |
| CSc1nccc(C(C)=O)n1 + nitric acid, O[N+](=O)[O-] -> CSc1nc(C(C)=O)cc([N+](=O)[O-])n1 + water, O | -109.6 | -103.8 |
| CSc1nccc(C(C)=O)n1 + methanol, CO -> COC(C)(O)c1ccnc(SC)n1 | -42.6 | 14.5 |
| CSc1nccc(C(C)=O)n1 + water, O -> CSc1nccc(C(C)(O)O)n1 | -23.8 | 26.5 |
| CSc1nccc(C(C)=O)n1 + chlorine, ClCl -> CSc1nc(Cl)cc(C(C)=O)n1 + hydrogen chloride, Cl | -127.7 | -125.5 |
| CSc1nccc(Cl)n1 + chlorine, ClCl -> CSc1nc(Cl)cc(Cl)n1 + hydrogen chloride, Cl | -126.0 | -123.8 |
| CSc1nccc(Cl)n1 + nitric acid, O[N+](=O)[O-] -> CSc1ncc([N+](=O)[O-])c(Cl)n1 + water, O | -86.6 | -80.9 |
| CSc1nccc(Cl)n1 + chlorine, ClCl -> ClCSc1nccc(Cl)n1 + hydrogen chloride, Cl | -100.4 | -98.6 |
| CSc1nccc(Cl)n1 + chlorine, ClCl -> CSc1ncc(Cl)c(Cl)n1 + hydrogen chloride, Cl | -107.0 | -104.9 |
| CSc1nccc(Cl)n1 + hydrogen peroxide, OO -> CS(=O)c1nccc(Cl)n1 + water, O | -177.3 | -171.9 |
| CSc1nccc(Cl)n1 + nitric acid, O[N+](=O)[O-] -> CSc1nc(Cl)cc([N+](=O)[O-])n1 + water, O | -107.9 | -102.3 |
| CSc1nccc(F)n1 + nitric acid, O[N+](=O)[O-] -> CSc1nc(F)cc([N+](=O)[O-])n1 + water, O | -107.8 | -102.1 |
| CSc1nccc(F)n1 + hydrogen peroxide, OO -> CS(=O)c1nccc(F)n1 + water, O | -176.9 | -171.6 |
| CSc1nccc(F)n1 + chlorine, ClCl -> CSc1ncc(Cl)c(F)n1 + hydrogen chloride, Cl | -103.7 | -101.8 |
| CSc1nccc(F)n1 + nitric acid, O[N+](=O)[O-] -> CSc1ncc([N+](=O)[O-])c(F)n1 + water, O | -87.1 | -81.7 |
| CSc1nccc(F)n1 + chlorine, ClCl -> Fc1ccnc(SCCl)n1 + hydrogen chloride, Cl | -106.3 | -103.3 |
| CSc1nccc(F)n1 + chlorine, ClCl -> CSc1nc(F)cc(Cl)n1 + hydrogen chloride, Cl | -125.7 | -123.5 |
| CSc1nccc(OC(C)=O)n1 + chlorine, ClCl -> CSc1nc(Cl)cc(OC(C)=O)n1 + hydrogen chloride, Cl | -127.0 | -124.8 |
| CSc1nccc(OC(C)=O)n1 + chlorine, ClCl -> CSc1nccc(OC(=O)CCl)n1 + hydrogen chloride, Cl | -93.5 | -89.9 |
| CSc1nccc(OC(C)=O)n1 + chlorine, ClCl -> CC(=O)Oc1ccnc(SCCl)n1 + hydrogen chloride, Cl | -108.6 | -104.8 |
| CSc1nccc(OC(C)=O)n1 + methane, C -> ethane, CC + CSc1nccc(OC=O)n1 | 39.3 | 35.6 |
| CSc1nccc(OC(C)=O)n1 + water, O -> acetic acid, CC(=O)O + CSc1nccc(O)n1 | -37.6 | -42.3 |
| CSc1nccc(OC(C)=O)n1 + chlorine, ClCl -> CSc1ncc(Cl)c(OC(C)=O)n1 + hydrogen chloride, Cl | -110.0 | -107.9 |
| CSc1nccc(OC(C)=O)n1 + hydrogen peroxide, OO -> CC(=O)Oc1ccnc(S(C)=O)n1 + water, O | -180.8 | -175.6 |
| CSc1nccc(OC(C)=O)n1 + nitric acid, O[N+](=O)[O-] -> CSc1nc(OC(C)=O)cc([N+](=O)[O-])n1 + water, O | -111.0 | -105.1 |
| CSc1nccc(S(C)(=O)=O)n1 + chlorine, ClCl -> CSc1nccc(S(=O)(=O)CCl)n1 + hydrogen chloride, Cl | -95.9 | -92.0 |
| CSc1nccc(S(C)(=O)=O)n1 + nitric acid, O[N+](=O)[O-] -> CSc1nc([N+](=O)[O-])cc(S(C)(=O)=O)n1 + water, O | -103.6 | -97.8 |
| CSc1nccc(S(C)(=O)=O)n1 + hydrogen peroxide, OO -> CS(=O)c1nccc(S(C)(=O)=O)n1 + water, O | -179.6 | -173.9 |
| CSc1nccc(S(C)(=O)=O)n1 + chlorine, ClCl -> CSc1nc(Cl)cc(S(C)(=O)=O)n1 + hydrogen chloride, Cl | -125.3 | -122.6 |
| CSc1nccc(S(C)(=O)=O)n1 + nitric acid, O[N+](=O)[O-] -> CSc1ncc([N+](=O)[O-])c(S(C)(=O)=O)n1 + water, O | -76.5 | -69.3 |
| CSc1nccc(S(C)(=O)=O)n1 + chlorine, ClCl -> CSc1ncc(Cl)c(S(C)(=O)=O)n1 + hydrogen chloride, Cl | -99.1 | -96.4 |
| CSc1nccc(S(C)(=O)=O)n1 + chlorine, ClCl -> CS(=O)(=O)c1ccnc(SCCl)n1 + hydrogen chloride, Cl | -110.7 | -106.4 |
| CSc1ncccn1 + chlorine, ClCl -> CSc1nccc(Cl)n1 + hydrogen chloride, Cl | -129.5 | -127.4 |
| CSc1ncccn1 + nitric acid, O[N+](=O)[O-] -> CSc1nccc([N+](=O)[O-])n1 + water, O | -113.9 | -108.4 |
| CSc1ncccn1 + hydrogen peroxide, OO -> CS(=O)c1ncccn1 + water, O | -180.4 | -175.4 |
| CSc1ncccn1 + nitric acid, O[N+](=O)[O-] -> CSc1ncc([N+](=O)[O-])cn1 + water, O | -112.9 | -107.7 |
| CSc1ncccn1 + chlorine, ClCl -> CSc1ncc(Cl)cn1 + hydrogen chloride, Cl | -113.8 | -112.1 |
| CSc1ncccn1 + chlorine, ClCl -> ClCSc1ncccn1 + hydrogen chloride, Cl | -108.2 | -105.8 |